## Calculated reaction enthalpies from bond strengths (gas phase, 298.15 K, bond dissociation enthalpies in kcal/mol, ±0.5 kcal/mol)

SC#CCS + hydrogen peroxide (OO) → OCS + OC#CS: ΔH -44.1 kcal/mol
  broken: C-C in SC#CCS 108.0, O-O in hydrogen peroxide (OO) 50.1
  formed: C-O in OCS 89.1, C-O in OC#CS 113.1

NCC(=O)C=CC(O)CCl + hydrogen sulfide (S) → OC(C=CS)CCl + NCC=O: ΔH 11.5 kcal/mol
  broken: C-C in NCC(=O)C=CC(O)CCl 96.7, S-H in hydrogen sulfide (S) 90.9
  formed: C-S in OC(C=CS)CCl 87.2, C-H in NCC=O 88.9